**Enthalpies of isomers, computed (isolated molecules, 298.15 K)**

**C12H22F4N2O4Si (±4 kJ/mol)**

{"isomer": "C[C@H]1[C@H]([N+](=O)[O-])N[C@@](C)([Si](C)(C)C)[C@H](OC(F)(F)F)[C@]1(F)CO", "enthalpy_above_the_lowest_of_these_kj_per_mol": 287}
{"isomer": "COC(=O)C[Si@](COC(F)(F)F)(N[C@H]1CCCCCN1)[C@@H](O)F", "enthalpy_above_the_lowest_of_these_kj_per_mol": 0}

**C13H11F (±1 kJ/mol)**

{"isomer": "Fc1ccc([C@H]2[C@H]3C=CC=C[C@H]32)cc1", "enthalpy_above_the_lowest_of_these_kj_per_mol": 6}
{"isomer": "Fc1ccc([C@@H]2[C@H]3C=CC=C[C@H]32)cc1", "enthalpy_above_the_lowest_of_these_kj_per_mol": 0}

**C8H10ClN (±0.8 kJ/mol)**

{"isomer": "C=C[C@H](Cl)N/C=C/C#CC", "enthalpy_above_the_lowest_of_these_kj_per_mol": 12}
{"isomer": "C=C[C@H](Cl)N/C=C\\C#CC", "enthalpy_above_the_lowest_of_these_kj_per_mol": 0}

**C5H9NO3 (±1.7 kJ/mol)**

{"isomer": "CN(C)[C@H]1O[C@H]1C(=O)O", "enthalpy_above_the_lowest_of_these_kj_per_mol": 189}
{"isomer": "NC(=O)[C@H]1O[C@@H]1CCO", "enthalpy_above_the_lowest_of_these_kj_per_mol": 153}
{"isomer": "C=C[C@H](N)OC(=O)CO", "enthalpy_above_the_lowest_of_these_kj_per_mol": 129}
{"isomer": "C=C[C@H](O)OC(=O)CN", "enthalpy_above_the_lowest_of_these_kj_per_mol": 122}
{"isomer": "CC(=O)NCOC(C)=O", "enthalpy_above_the_lowest_of_these_kj_per_mol": 0}

**C10H16N4S (±3 kJ/mol)**

{"isomer": "C=CCCN(C)c1cnnc(SC)c1N", "enthalpy_above_the_lowest_of_these_kj_per_mol": 187}
{"isomer": "C1C[C@H]2CCS[C@@H]2[C@@H](Cc2nnn[nH]2)C1", "enthalpy_above_the_lowest_of_these_kj_per_mol": 70}
{"isomer": "c1nsnc1CN[C@]12CCC[C@H]1CCN2", "enthalpy_above_the_lowest_of_these_kj_per_mol": 51}
{"isomer": "c1nc(NC[C@]23CCC[C@H]2CCN3)ns1", "enthalpy_above_the_lowest_of_these_kj_per_mol": 0}

**C5H10O2S (±0.8 kJ/mol)**

{"isomer": "C[S@](=O)CC[C@@H]1CO1", "enthalpy_above_the_lowest_of_these_kj_per_mol": 0}
{"isomer": "C[S@](=O)CC[C@H]1CO1", "enthalpy_above_the_lowest_of_these_kj_per_mol": 0}